## Computed geometry (gas phase, Å, at the energy minimum)

### C[S@@](=O)[C@@H]1CC[C@H]1F, C5H9FOS

17
C[S@@](=O)[C@@H]1CC[C@H]1F C5H9FOS
C 2.46 -0.60 -0.06
S 0.93 -1.46 -0.43
O 0.50 -2.13 0.83
C -0.09 0.02 -0.56
C -0.34 0.84 0.73
C -1.82 0.97 0.29
C -1.60 -0.24 -0.62
F -2.17 -0.20 -1.86
H 3.22 -1.36 0.13
H 2.75 0.00 -0.92
H 2.32 0.01 0.83
H 0.24 0.62 -1.40
H 0.23 1.75 0.85
H -0.23 0.20 1.60
H -1.97 1.86 -0.32
H -2.59 0.90 1.05
H -1.86 -1.18 -0.14

Rotational constants (GHz): 2.955, 1.174, 1.059

### C[S@@](=O)[C@H]1CC[C@H]1F, C5H9FOS

17
C[S@@](=O)[C@H]1CC[C@H]1F C5H9FOS
C 2.40 0.59 0.28
S 1.24 -0.67 0.82
O 0.58 -0.17 2.06
C 0.06 -0.54 -0.55
C -1.25 -1.28 -0.16
C -1.88 0.09 0.20
C -0.80 0.74 -0.66
F -0.27 1.93 -0.22
H 2.80 0.31 -0.69
H 3.20 0.59 1.02
H 1.91 1.55 0.24
H 0.60 -0.86 -1.44
H -1.16 -2.01 0.64
H -1.71 -1.75 -1.03
H -1.69 0.31 1.25
H -2.91 0.27 -0.07
H -1.12 0.88 -1.69

Rotational constants (GHz): 2.482, 1.598, 1.291

### C[C@@H](CCO)C(=O)O, C5H10O3

18
C[C@@H](CCO)C(=O)O C5H10O3
C -0.73 1.31 -1.44
C -0.01 0.21 -0.68
C 0.55 0.73 0.66
C 1.18 -0.35 1.53
O 2.13 -1.13 0.83
C -0.85 -1.01 -0.42
O -0.42 -2.13 -0.33
O -2.16 -0.74 -0.25
H -0.05 2.13 -1.62
H -1.58 1.68 -0.86
H -1.11 0.95 -2.40
H 0.84 -0.15 -1.26
H 1.29 1.49 0.42
H -0.25 1.22 1.22
H 0.41 -0.99 1.97
H 1.71 0.13 2.36
H 1.63 -1.77 0.32
H -2.59 -1.59 -0.06

Rotational constants (GHz): 2.713, 1.666, 1.253

### FC(F)(F)c1ccnc(Cl)n1, C5H2ClF3N2

13
FC(F)(F)c1ccnc(Cl)n1 C5H2ClF3N2
F 1.53 -1.54 1.73
C 0.92 -0.36 1.73
F 1.85 0.59 1.93
F 0.08 -0.32 2.75
C 0.19 -0.13 0.42
C 0.49 0.94 -0.41
C -0.26 1.03 -1.57
N -1.21 0.14 -1.88
C -1.39 -0.83 -1.00
Cl -2.61 -1.98 -1.39
N -0.75 -1.03 0.14
H 1.26 1.66 -0.17
H -0.11 1.83 -2.28

Rotational constants (GHz): 1.862, 0.604, 0.496